# Geometry (calculated, gas phase, Å, at the energy minimum)

## O/N=C/c1oc(F)nc1B(O)O, C4H4BFN2O4

16
O/N=C/c1oc(F)nc1B(O)O C4H4BFN2O4
F -1.909 -0.854 3.297
N -1.900 0.193 1.241
B -1.150 1.046 -1.076
N 1.896 -0.349 -0.891
H 0.598 0.703 -1.836
H 3.365 -0.398 -2.032
O -0.131 -0.951 1.975
O -0.228 1.159 -2.053
H 2.142 -1.405 0.863
C 1.502 -0.783 0.246
C -1.374 -0.509 2.167
C 0.183 -0.448 0.725
O 3.181 -0.783 -1.171
C -0.889 0.256 0.261
O -2.360 1.636 -1.240
H -2.925 1.487 -0.478

Rotational constants (GHz): 1.162, 0.728, 0.448

## C(=C\[C@@H]1CCCCS1)/C1CCCC1, C12H20S

33
C(=C\[C@@H]1CCCCS1)/C1CCCC1 C12H20S
C -0.442 0.688 -0.377
C 1.279 -1.004 0.264
C -2.767 3.665 -0.605
S 2.621 -0.453 1.367
H 2.447 -3.296 -0.821
C 3.323 -3.128 1.131
C 3.850 -1.713 0.955
C 0.097 -0.130 0.528
H 0.123 -2.740 -0.179
C -1.634 1.555 -0.155
H 0.007 0.743 -1.367
C 0.951 -2.479 0.485
H -2.404 1.214 -2.129
H 1.614 -0.855 -0.766
C -2.797 1.268 -1.110
H 4.184 -1.557 -0.073
H -3.296 0.324 -0.897
H 4.696 -1.519 1.612
C -1.372 3.042 -0.424
H -1.985 1.432 0.875
H 1.812 -4.442 0.343
H -0.333 -0.193 1.524
C -3.711 2.488 -0.954
H -3.092 4.154 0.313
H -4.300 2.678 -1.849
H 4.125 -3.836 0.909
H -4.414 2.317 -0.138
H -0.797 3.127 -1.349
H 3.034 -3.275 2.174
C 2.132 -3.406 0.221
H -2.763 4.426 -1.384
H 0.599 -2.608 1.512
H -0.789 3.514 0.365

Rotational constants (GHz): 2.063, 0.249, 0.229

## C=C/C=C/C(=O)c1ccco1, C9H8O2

19
C=C/C=C/C(=O)c1ccco1 C9H8O2
C -0.658 -0.484 0.474
C 0.406 0.533 0.345
C -0.839 -1.843 -2.819
O -0.336 -0.999 -1.890
H 0.882 0.658 -0.618
H -0.416 -1.764 -3.804
H 1.660 2.875 3.378
H 0.258 1.110 2.345
H -2.567 -2.647 -0.160
H 2.303 2.444 0.408
C -1.001 -1.258 -0.725
H -2.368 -3.390 -2.803
C 0.768 1.277 1.403
C 1.803 2.289 1.357
C 2.150 3.019 2.424
O -1.250 -0.700 1.519
C -1.807 -2.634 -2.284
C -1.913 -2.253 -0.917
H 2.925 3.768 2.368

Rotational constants (GHz): 3.484, 0.498, 0.435

## C=C/C=C\C(=O)c1ccco1, C9H8O2

19
C=C/C=C\C(=O)c1ccco1 C9H8O2
H 4.721 0.475 0.526
C 0.842 -0.511 0.305
C -3.119 -1.730 0.173
H 0.547 -1.502 0.619
C -0.245 0.366 -0.174
H -2.918 1.345 -0.924
C 2.763 1.086 0.015
C 4.085 1.265 0.147
H 4.557 2.199 -0.120
C -1.602 -0.200 -0.165
O -0.091 1.512 -0.569
H 2.827 -0.932 0.752
C -3.781 -0.650 -0.319
C -2.791 0.349 -0.540
C 2.146 -0.175 0.378
O -1.794 -1.480 0.275
H 2.128 1.872 -0.363
H -4.838 -0.580 -0.499
H -3.438 -2.707 0.484

Rotational constants (GHz): 4.151, 0.518, 0.460

## CS(=O)(=O)c1c[nH]c2cc(C(=O)O)ccc12, C10H9NO4S

25
CS(=O)(=O)c1c[nH]c2cc(C(=O)O)ccc12 C10H9NO4S
H -4.883 2.371 -1.239
H 1.982 -3.104 2.881
H -0.760 0.056 2.018
H 1.809 0.417 -2.690
H 3.366 -0.603 -0.999
H -0.871 1.357 -2.816
H 1.965 -3.258 1.098
C 0.302 0.502 -1.195
H -2.799 1.033 0.994
C -0.788 0.313 0.969
S 2.317 -1.053 1.851
O -4.165 1.979 -0.727
O -3.222 2.154 -2.748
C -1.916 0.867 0.398
C -1.937 1.233 -0.963
C 0.341 0.118 0.162
C 1.622 -2.675 1.948
C -3.140 1.829 -1.589
C 1.656 -0.409 0.387
C 2.348 -0.321 -0.794
H 0.538 -2.593 1.960
O 3.731 -1.193 1.663
N 1.538 0.223 -1.744
O 1.793 -0.301 2.952
C -0.827 1.059 -1.778

Rotational constants (GHz): 1.297, 0.245, 0.216

## COCS(=O)(=O)NCF, C3H8FNO3S

17
COCS(=O)(=O)NCF C3H8FNO3S
H 2.505 0.056 2.390
O 0.753 1.046 -1.605
N 1.486 0.433 0.653
C -0.748 -0.736 -0.412
H -1.115 -1.161 -1.350
H -0.612 -1.518 0.332
O 1.696 -1.225 -1.159
C -2.280 0.995 -0.881
H -2.954 1.652 -0.341
F 0.893 -1.125 2.285
H -2.861 0.321 -1.513
O -1.573 0.251 0.109
H 2.546 -1.248 1.153
H -1.600 1.581 -1.496
S 0.895 -0.108 -0.780
C 1.944 -0.484 1.633
H 1.024 1.268 0.982

Rotational constants (GHz): 1.918, 1.158, 0.886